Calculated isomers (isolated molecules, 298.15 K):

**C11H13F2N (±0.2 kcal/mol)**

isomer	ΔH relative to the lowest isomer listed (kcal/mol)
CN(/C=C/C(F)F)Cc1ccccc1	0.0
CN(/C=C\C(F)F)Cc1ccccc1	4.7

**C5H7ClF2 (±0.18 kcal/mol)**

isomer	ΔH relative to the lowest isomer listed (kcal/mol)
FC(F)[C@@H]1C[C@H]1CCl	0.0
FC(F)[C@@H]1C[C@@H]1CCl	1.5

**C9H13N2OP (±0.6 kcal/mol)**

isomer	ΔH relative to the lowest isomer listed (kcal/mol)
CC(=O)N[P@@H]Cc1ccc(N)cc1	0.0
CP(C)c1cc2c(nn1)COCC2	49.0

**C9H15BO4 (±0.2 kcal/mol)**

isomer	ΔH relative to the lowest isomer listed (kcal/mol)
C=C[C@@H](C[C@H](C=C)C(=O)OC)B(O)O	0.0
C=C[C@H](C[C@H](C=C)B(O)O)C(=O)OC	2.9

**C12H14O3 (±0.2 kcal/mol)**

isomer	ΔH relative to the lowest isomer listed (kcal/mol)
O=C(/C=C/c1ccco1)OCC1CCC1	0.0
O=C(/C=C\c1ccco1)OCC1CCC1	3.1

**C15H28N2S (±0.3 kcal/mol)**

isomer	ΔH relative to the lowest isomer listed (kcal/mol)
C1CSCC[C@@H](CC[C@]23CCCN[C@H]2CCN3)C1	0.0
C1CSCC[C@@H](CC[C@@]23CCCN[C@@H]2CCN3)C1	0.4
C1CSCC[C@@H](CC[C@]23CCCN[C@@H]2CCN3)C1	4.4
C1CSCC[C@@H](CC[C@@]23CCCN[C@H]2CCN3)C1	4.5

**C10H13NO2 (±0.2 kcal/mol)**

isomer	ΔH relative to the lowest isomer listed (kcal/mol)
C=CO[C@@H](/C=C/CN)c1ccco1	0.0
C=CO[C@@H](/C=C\CN)c1ccco1	0.8

**C6H11F2O2PS (±0.2 kcal/mol)**

isomer	ΔH relative to the lowest isomer listed (kcal/mol)
CP(C)[C@@]1(F)O[C@H](F)C[C@@H](S)O1	0.0
CP(C)[C@@]1(F)O[C@@H](F)C[C@H](S)O1	0.2
CP(C)[C@]1(F)O[C@H](F)C[C@H](S)O1	0.7
CP(C)[C@@]1(F)O[C@H](F)C[C@H](S)O1	2.3